Computed geometry (gas phase, Å, at the energy minimum)

CN(C)[C@@H](Cc1ccc(C(F)(F)F)cc1)N=O, C11H13F3N2O:

Rotational constants (GHz): 1.299, 0.181, 0.178

30
CN(C)[C@@H](Cc1ccc(C(F)(F)F)cc1)N=O
C 2.2435 -2.9929 -1.3956
N 0.9493 -2.7468 -0.7758
C 0.6519 -3.7389 0.2493
C 0.7734 -1.3686 -0.3986
C -0.6169 -1.0620 0.1453
C -0.8604 0.4196 0.2395
C -1.2623 1.1407 -0.8858
C -1.4532 2.5128 -0.8204
C -1.2380 3.1801 0.3815
C -1.4898 4.6553 0.4635
F -2.7817 4.9239 0.7093
F -0.7825 5.2325 1.4395
F -1.1788 5.2789 -0.6787
C -0.8383 2.4781 1.5111
C -0.6504 1.1031 1.4349
N 1.7629 -1.0232 0.6813
O 2.5981 -0.2245 0.3273
H 2.2236 -3.9734 -1.8679
H 2.4274 -2.2422 -2.1619
H 3.0782 -2.9708 -0.6841
H 1.3395 -3.7043 1.1009
H -0.3646 -3.6146 0.6133
H 0.7222 -4.7245 -0.2079
H 1.0041 -0.7391 -1.2614
H -0.7279 -1.5144 1.1307
H -1.3397 -1.5286 -0.5250
H -1.4283 0.6215 -1.8209
H -1.7619 3.0642 -1.6967
H -0.6684 3.0009 2.4407
H -0.3310 0.5575 2.3128

CN(C)C[C@@H](CCl)N=O, C5H11ClN2O:

Rotational constants (GHz): 1.857, 0.778, 0.626

20
CN(C)C[C@@H](CCl)N=O
C -1.2129 0.9046 -1.0907
N -0.9272 -0.3060 -0.3384
C -1.5988 -1.4411 -0.9492
C 0.4989 -0.5582 -0.2590
C 1.2293 0.4656 0.6134
C 0.6113 0.5547 1.9869
Cl 1.4168 1.8176 2.9570
N 2.6137 -0.0739 0.7586
O 3.3998 0.4275 -0.0050
H -0.7737 1.7721 -0.6026
H -2.2899 1.0532 -1.1341
H -0.8261 0.8530 -2.1199
H -2.6711 -1.2563 -0.9720
H -1.2572 -1.6241 -1.9789
H -1.4153 -2.3373 -0.3597
H 0.9746 -0.5638 -1.2531
H 0.6473 -1.5474 0.1791
H 1.2924 1.4406 0.1316
H 0.7287 -0.3860 2.5189
H -0.4406 0.8052 1.9173

CN(C)C[C@@H](CN)N=O, C5H13N3O:

Rotational constants (GHz): 2.190, 1.056, 0.888

22
CN(C)C[C@@H](CN)N=O
C 0.0352 -1.1189 1.6968
N 0.0374 -1.0654 0.2443
C -0.4142 -2.3359 -0.2988
C -0.8078 0.0076 -0.2467
C -0.2531 1.3931 0.0801
C 1.2384 1.5400 -0.2415
N 1.6724 1.0557 -1.5380
N -0.9945 2.3283 -0.8037
O -1.8605 2.9521 -0.2372
H 0.4299 -0.1943 2.1129
H -0.9758 -1.2767 2.1025
H 0.6715 -1.9372 2.0281
H -1.4448 -2.5762 0.0025
H 0.2397 -3.1330 0.0496
H -0.3733 -2.3054 -1.3865
H -0.8744 -0.0844 -1.3325
H -1.8344 -0.0657 0.1477
H -0.4610 1.6777 1.1135
H 1.7989 1.0077 0.5251
H 1.5024 2.5953 -0.1542
H 1.5361 0.0547 -1.5850
H 1.1318 1.4809 -2.2788